**Enthalpies of isomers, computed (isolated molecules, 298.15 K)**

**C8H15NO (±0.2 kcal/mol)**

isomer: ΔH relative to the lowest isomer listed (kcal/mol)
C1C[C@H]2COCC[C@@H]2CN1: 0.0
C1C[C@H]2COCC[C@H]2CN1: 1.9

**C14H19N5O2S2 (±1 kcal/mol)**

O=C(Nc1ncsn1)Nc1cc(CS[C@H]2CCCCCN2)co1: 0.0
CC(C)(CS(N)(=O)=O)c1cncc(CNc2ccnnc2)c1S: 27.4